Enthalpies of isomers (computed, isolated molecules, 298.15 K):

**C7H15NOS (±0.009 eV)**

| isomer | relative enthalpy (eV) |
| --- | --- |
| CCO[C@H]1CCN[C@@H](C)S1 | 0.000 |
| CCO[C@H]1CCN[C@H](C)S1 | 0.137 |

**C14H11NO (±0.011 eV)**

| isomer | relative enthalpy (eV) |
| --- | --- |
| N#Cc1ccc([C@H]2C[C@@H]2c2ccco2)cc1 | 0.000 |
| N#Cc1ccc([C@H]2C[C@H]2c2ccco2)cc1 | 0.043 |

**C12H15N5O2 (±0.013 eV)**

| isomer | relative enthalpy (eV) |
| --- | --- |
| CCOc1cc(NC(=O)[C@H]2C[C@H](C#N)CN2)ncn1 | 0.000 |
| CCOc1cc(NC(=O)[C@H]2C[C@@H](C#N)CN2)ncn1 | 0.049 |

**C7H17NO (±0.018 eV)**

| isomer | relative enthalpy (eV) |
| --- | --- |
| C[C@H](CO)CCN(C)C | 0.000 |
| C[C@H](CCCO)N(C)C | 0.059 |
| COCC[C@H](C)N(C)C | 0.566 |
| CC(C)CC[N+](C)(C)[O-] | 1.842 |

**C9H16N6O3S (±0.013 eV)**

| isomer | relative enthalpy (eV) |
| --- | --- |
| CN(C)[C@H]1N[C@H](C(N)=O)C[C@@H]1S(=O)(=O)c1ncn[nH]1 | 0.000 |
| CN(C)[C@H]1N[C@@H](C(N)=O)C[C@@H]1S(=O)(=O)c1ncn[nH]1 | 0.005 |
| CN(C)[C@H]1N[C@H](C(N)=O)C[C@H]1S(=O)(=O)c1ncn[nH]1 | 0.053 |
| CN(C)[C@H]1N[C@@H](C(N)=O)C[C@H]1S(=O)(=O)c1ncn[nH]1 | 0.137 |

**C13H20OSi (±0.011 eV)**

| isomer | relative enthalpy (eV) |
| --- | --- |
| COc1ccc(C/C=C/[Si](C)(C)C)cc1 | 0.000 |
| COc1ccc(C/C=C\[Si](C)(C)C)cc1 | 0.074 |

**C9H13NO (±0.02 eV)**

| isomer | relative enthalpy (eV) |
| --- | --- |
| CCc1cc(O)nc(CC)c1 | 0.000 |
| CC(C)c1cccc(N)c1O | 0.282 |
| OCNCCc1ccccc1 | 0.840 |

**C9H7ClN2O2 (±0.03 eV)**

| isomer | relative enthalpy (eV) |
| --- | --- |
| O=C1NC(=O)[C@H](c2ccc(Cl)cc2)N1 | 0.000 |
| CC(=O)Oc1nc2ccc(Cl)cc2[nH]1 | 0.574 |
| COC(=O)c1ccc2nc(Cl)[nH]c2c1 | 0.706 |
| COC(=O)c1nc2ccc(Cl)cc2[nH]1 | 0.723 |
| CC(=O)Oc1ccc2nc(Cl)[nH]c2c1 | 0.778 |
| N#CCN(C(=O)O)c1ccc(Cl)cc1 | 1.038 |